Computed geometry of CC(C)(C)C[C@H](C=O)Oc1ccccc1, C13H18O2 (isolated molecules, Å, at the energy minimum):

33
C13H18O2
H -1.28 -0.88 0.97
H 3.77 1.58 2.45
C -2.66 1.26 -0.02
H -1.94 1.56 0.74
H 1.75 -2.61 0.81
H -3.50 0.43 -2.49
C 3.74 -0.55 2.64
O 1.20 2.50 -2.07
H -3.04 -1.27 -2.33
H -0.73 -0.53 -2.25
C 2.37 0.71 1.09
C -2.00 -1.13 0.20
H -1.17 1.17 -2.26
C 3.17 -1.73 2.17
O 0.86 -0.56 -0.35
H 2.08 1.66 0.68
H -2.81 2.11 -0.69
H -2.95 -1.38 0.69
C -3.31 -0.37 -1.77
C 0.31 0.65 -0.82
H 3.47 -2.68 2.59
H -1.64 -2.03 -0.32
C 2.21 -1.70 1.18
H 4.49 -0.58 3.42
C 3.34 0.66 2.10
C -0.96 0.32 -1.61
C 1.81 -0.48 0.63
H -3.61 1.07 0.50
H 0.08 1.33 0.00
C -2.22 0.02 -0.78
H -4.25 -0.57 -1.25
H 2.12 0.70 -2.11
C 1.30 1.34 -1.74

Rotational constants (GHz): 0.984, 0.352, 0.294